**Bonds broken and formed (calculated, gas phase, 298.15 K, bond dissociation enthalpies in kJ/mol, ±3 kJ/mol)**

CC(C)C1CCC(=O)C(C(C)C)C1 + ClCl → CC(C)Cl + CC(C)C1CC(Cl)CCC1=O: ΔH -115.1 kJ/mol
  broken: C-C in CC(C)C1CCC(=O)C(C(C)C)C1 358.0, Cl-Cl in ClCl 242.0
  formed: C-Cl in CC(C)Cl 356.8, C-Cl in CC(C)C1CC(Cl)CCC1=O 358.3

CC(C)C1CCC(=O)C(Cc2ccccc2)C1 + ClCl → CC(C)C1CCC(=O)C(Cc2ccccc2Cl)C1 + Cl: ΔH -127.3 kJ/mol
  broken: C-H in CC(C)C1CCC(=O)C(Cc2ccccc2)C1 471.4, Cl-Cl in ClCl 242.0
  formed: C-Cl in CC(C)C1CCC(=O)C(Cc2ccccc2Cl)C1 409.6, H-Cl in Cl 431.1